Computed positions (nm), a relaxed molecule. Atoms in the order of the SMILES, hydrogens last

O=[N+]([O-])c1ccc([C@H](O)/C=C\C(F)(F)F)cc1

atom x y z
O1 0.4398 -0.0339 -0.2310
N2 0.3391 -0.0942 -0.2652
O3 0.3302 -0.1639 -0.3652
C4 0.2201 -0.0817 -0.1801
C5 0.2270 -0.0017 -0.0670
C6 0.1142 0.0095 0.0127
C7 -0.0031 -0.0586 -0.0205
C8 -0.1245 -0.0415 0.0676
O9 -0.2197 -0.1409 0.0328
C10 -0.1843 0.0948 0.0451
C11 -0.2030 0.1894 0.1369
C12 -0.1657 0.1741 0.2812
F13 -0.2009 0.2821 0.3508
F14 -0.0337 0.1567 0.2988
F15 -0.2258 0.0685 0.3386
C16 -0.0072 -0.1381 -0.1346
C17 0.1052 -0.1502 -0.2155
H18 0.3189 0.0495 -0.0431
H19 0.1172 0.0713 0.1013
H20 -0.0936 -0.0536 0.1715
H21 -0.2938 -0.1327 0.0932
H22 -0.2157 0.1139 -0.0568
H23 -0.2477 0.2844 0.1118
H24 -0.0978 -0.1914 -0.1591
H25 0.1047 -0.2115 -0.3043